Geometry and vibrations (computed, isolated molecules, Å, at the energy minimum)

CS(=O)(=O)[C@@]1(C(=O)C/C(=N\c2nnns2)c2nnon2)CCNC1, C10H12N8O4S2:

Harmonic vibrations (cm^-1): 9, 28, 39, 48, 53, 66, 69, 86, 90, 119, 142, 172, 187, 203, 217, 229, 250, 262, 292, 306, 332, 348, 351, 386, 390, 426, 494, 506, 537, 559, 562, 589, 597, 606, 618, 658, 664, 691, 716, 726, 747, 773, 798, 814, 861, 868, 876, 928, 939, 946, 967, 970, 971, 977, 982, 1032, 1036, 1066, 1082, 1088, 1113, 1131, 1139, 1145, 1187, 1217, 1248, 1253, 1262, 1281, 1320, 1343, 1344, 1358, 1360, 1366, 1371, 1384, 1429, 1448, 1460, 1465, 1474, 1491, 1496, 1501, 1512, 1568, 1693, 1751, 3054, 3055, 3067, 3072, 3085, 3114, 3134, 3153, 3155, 3162, 3172, 3502
Zero-point energy: 665 kJ/mol
Entropy at 298.15 K (vibrations below 60 cm^-1 counted as 60): 652.8 J/(mol K)
Rotational constants (GHz): 0.246, 0.191, 0.119

36
C10H12N8O4S2
C 0.762 -0.382 2.483
H 0.511 -0.751 -1.753
N -2.520 0.416 -2.242
S -3.019 2.936 -3.065
C -0.295 -0.259 0.172
C -0.247 -0.085 -1.341
S 1.858 1.429 0.707
O 1.975 1.674 -0.704
C -2.374 1.768 -2.008
C 1.972 -1.289 0.554
H 2.874 -0.916 0.072
H 0.630 2.431 2.449
C 0.754 2.621 1.386
H 1.467 -1.956 -0.145
N 1.080 -1.780 2.729
N -2.505 4.155 -2.038
H 0.306 -2.351 2.407
O -1.690 -3.914 -2.131
N -1.836 2.326 -0.944
H 0.061 0.932 -1.568
H -0.194 2.575 0.853
C -1.591 -0.403 -1.919
N -1.933 3.673 -0.999
O 3.048 1.384 1.506
H -0.258 -0.150 2.770
N -3.074 -2.336 -2.618
C -1.889 -1.825 -2.120
H 1.459 0.230 3.055
C 2.245 -2.018 1.881
H 3.116 -1.579 2.366
H 1.230 3.587 1.226
N -2.971 -3.579 -2.631
H 2.420 -3.082 1.746
C 1.006 -0.137 0.968
O -1.327 -0.569 0.719
N -1.050 -2.775 -1.825

C#CC[C@@H]1CCC=C1CCl, C9H11Cl:

Harmonic vibrations (cm^-1): 53, 80, 83, 131, 159, 238, 282, 340, 344, 371, 459, 607, 640, 644, 650, 689, 729, 785, 832, 854, 900, 921, 935, 960, 1009, 1029, 1066, 1099, 1169, 1173, 1211, 1236, 1261, 1283, 1292, 1300, 1335, 1352, 1369, 1400, 1481, 1488, 1495, 1506, 1699, 2172, 3021, 3028, 3045, 3052, 3084, 3085, 3088, 3111, 3155, 3190, 3463
Zero-point energy: 457 kJ/mol
Entropy at 298.15 K (vibrations below 60 cm^-1 counted as 60): 420.8 J/(mol K)
Rotational constants (GHz): 1.358, 0.911, 0.680

21
C9H11Cl
C 1.487 0.802 0.195
H 0.132 -2.168 -1.087
C 0.330 -1.943 0.983
H 0.839 2.548 1.365
C 0.600 -0.100 -0.679
H -2.908 0.321 -0.579
H -1.585 2.287 0.351
H -0.325 -2.428 3.099
C -0.781 0.464 -0.433
Cl -2.058 -0.559 -2.594
H 0.986 2.866 -0.354
H 2.475 0.957 -0.234
H 1.611 0.324 1.168
C -2.019 -0.254 -0.817
C -0.723 1.672 0.132
C 0.735 -1.598 -0.379
H -2.082 -1.235 -0.351
C 0.695 2.108 0.378
H 1.772 -1.903 -0.533
H 0.843 0.031 -1.738
C -0.022 -2.193 2.109

CC(=O)c1nc([Si](C)(C)C)cnc1/C=C\c1cncnn1, C14H17N5OSi:

Harmonic vibrations (cm^-1): 16, 20, 39, 55, 75, 90, 102, 109, 126, 143, 151, 159, 168, 172, 175, 178, 186, 204, 224, 248, 295, 312, 352, 379, 381, 390, 399, 462, 514, 558, 595, 613, 622, 637, 646, 655, 680, 691, 706, 710, 749, 761, 773, 776, 790, 831, 854, 867, 869, 878, 928, 934, 950, 975, 989, 998, 1045, 1050, 1083, 1109, 1141, 1162, 1192, 1211, 1242, 1256, 1270, 1287, 1288, 1296, 1301, 1371, 1399, 1415, 1424, 1442, 1456, 1461, 1461, 1466, 1468, 1471, 1478, 1479, 1482, 1545, 1550, 1587, 1608, 1692, 1759, 3027, 3029, 3029, 3053, 3110, 3111, 3113, 3114, 3118, 3119, 3131, 3162, 3164, 3170, 3174, 3181, 3214
Zero-point energy: 766 kJ/mol
Entropy at 298.15 K (vibrations below 60 cm^-1 counted as 60): 650.3 J/(mol K)
Rotational constants (GHz): 0.545, 0.162, 0.156

38
C14H17N5OSi
N 0.945 1.233 1.868
C -1.229 -2.566 -0.375
C -4.469 0.512 2.421
H -2.542 0.339 4.187
O -1.022 -2.482 2.006
C 1.551 0.671 -3.282
C 0.075 0.222 1.895
H 3.209 2.981 -1.626
C 0.062 -0.734 0.861
H 4.408 2.177 -2.634
C -4.943 0.237 0.255
C -0.779 -1.979 0.930
H -0.358 -2.864 -0.956
H -1.866 -3.422 -0.177
H 4.490 2.019 -0.883
N 0.838 -0.611 -0.209
C 1.686 0.439 -0.272
H 2.430 2.162 0.792
H 2.092 0.675 -4.229
H -1.766 -1.813 -0.951
C 3.806 2.073 -1.731
N -5.395 0.520 1.484
H 4.465 -1.062 -1.134
C -2.126 0.248 3.191
C -3.124 0.226 2.126
H 0.950 1.580 -3.231
C -0.789 0.222 3.094
H -0.232 0.324 4.017
H 4.323 -1.013 -2.893
H -4.776 0.734 3.436
H 3.117 -1.874 -1.931
N -3.693 -0.055 -0.082
C 3.757 -0.992 -1.960
C 1.734 1.332 0.795
Si 2.726 0.555 -1.841
N -2.768 -0.064 0.875
H -5.660 0.235 -0.553
H 0.871 -0.182 -3.282

O=C[C@@H]1CC[C@@H](CO)C1, C7H12O2:

Harmonic vibrations (cm^-1): 42, 66, 116, 131, 210, 258, 288, 337, 409, 432, 579, 637, 661, 796, 845, 867, 919, 933, 980, 998, 1003, 1023, 1069, 1107, 1129, 1140, 1175, 1211, 1228, 1242, 1270, 1295, 1302, 1323, 1334, 1359, 1376, 1399, 1420, 1462, 1493, 1500, 1516, 1526, 1779, 2913, 2991, 3023, 3030, 3036, 3046, 3053, 3073, 3098, 3103, 3123, 3862
Zero-point energy: 482 kJ/mol
Entropy at 298.15 K (vibrations below 60 cm^-1 counted as 60): 400.7 J/(mol K)
Rotational constants (GHz): 2.792, 1.028, 0.890

21
C7H12O2
H 1.227 -0.158 -0.746
C -1.356 -0.869 -0.258
H -2.430 0.942 -0.852
H 0.124 1.967 -1.280
C -0.304 1.337 -0.502
H 0.298 -1.607 1.019
C -0.211 -0.679 0.760
C 1.718 0.963 0.991
H -0.927 -3.003 -0.619
H 3.256 0.330 2.011
H -2.279 -1.147 0.256
H -0.650 1.992 0.302
O -0.793 -1.977 -2.335
C -1.465 0.467 -1.016
C -1.007 -2.036 -1.150
H 1.203 1.458 1.823
O 2.571 -0.068 1.472
H -1.365 0.278 -2.083
C 0.698 0.338 0.074
H 2.293 1.719 0.448
H -0.602 -0.247 1.684

C#Cc1cocc1SC, C7H6OS:

Harmonic vibrations (cm^-1): 68, 106, 143, 163, 172, 274, 315, 434, 466, 566, 596, 608, 614, 667, 670, 727, 785, 820, 887, 980, 998, 1079, 1099, 1183, 1243, 1286, 1348, 1356, 1475, 1493, 1558, 1602, 2177, 3051, 3149, 3151, 3288, 3292, 3463
Zero-point energy: 283 kJ/mol
Entropy at 298.15 K (vibrations below 60 cm^-1 counted as 60): 392.4 J/(mol K)
Rotational constants (GHz): 1.730, 1.397, 0.844

15
C7H6OS
H -0.818 2.993 0.330
H 0.350 -0.079 2.646
S 1.562 0.960 0.837
C -0.804 2.026 -0.136
H -2.348 0.100 -2.135
H 0.965 -1.286 1.483
C 0.582 -2.390 -1.413
C -0.471 -0.034 -0.936
C 0.086 -1.310 -1.204
C 1.184 -0.362 2.011
C 0.067 0.988 -0.063
H 1.014 -3.339 -1.609
H 2.076 -0.496 2.619
O -1.829 1.741 -0.981
C -1.617 0.488 -1.450